# Calculated geometry and vibrations (isolated molecules, Å, at the energy minimum)

## CC(=O)[C@](Br)(C=O)[P@@](COC(F)(F)F)C1CCC1, C10H13BrF3O3P

31
CC(=O)[C@](Br)(C=O)[P@@](COC(F)(F)F)C1CCC1
H 1.85 1.90 -2.13
H 0.60 3.15 2.17
Br 1.67 0.49 3.19
C -0.83 0.90 1.77
O -1.50 1.65 1.10
C 1.02 2.49 1.39
O 1.69 2.90 0.49
C 0.68 1.01 1.58
H -0.24 -1.16 -2.64
F -0.99 -3.41 1.66
H 1.50 -0.78 -2.60
H 1.13 -2.27 -0.33
C 0.72 -1.61 0.43
H -2.45 -0.26 2.47
C 0.50 -0.36 -2.52
P 1.42 0.07 0.13
C 0.77 1.74 -2.17
H -0.69 0.63 -0.98
H -0.85 -0.94 2.91
O -0.72 -1.62 0.35
H 0.27 2.69 -1.99
F -2.59 -2.69 0.40
H -0.68 1.08 -3.67
C 0.36 0.90 -3.39
C 0.35 0.55 -1.28
C -1.28 -2.83 0.48
F -0.89 -3.69 -0.47
H 0.98 0.97 -4.29
C -1.43 -0.03 2.78
H 1.04 -1.97 1.41
H -1.45 0.48 3.74

Frequencies (harmonic, cm-1): 23, 35, 40, 59, 71, 78, 96, 110, 130, 134, 154, 164, 171, 185, 211, 222, 234, 253, 290, 318, 365, 382, 394, 441, 444, 541, 560, 582, 609, 625, 633, 674, 721, 772, 774, 789, 845, 882, 887, 901, 929, 943, 961, 999, 1012, 1026, 1032, 1039, 1063, 1100, 1104, 1192, 1207, 1234, 1239, 1253, 1256, 1264, 1269, 1276, 1283, 1293, 1311, 1365, 1400, 1403, 1471, 1478, 1482, 1486, 1490, 1514, 1738, 1776, 2979, 3042, 3051, 3052, 3070, 3074, 3101, 3111, 3118, 3129, 3134, 3145, 3174
Zero-point energy: 591.4 kJ/mol
Entropy at 298.15 K (vibrations below 60 cm^-1 counted as 60): 616.2 J/(mol K)
Rotational constants (GHz): 0.349, 0.274, 0.191

## CC(=O)[C@H](Br)Cc1cncc(C(C)(C)C)c1, C13H18BrNO

34
CC(=O)[C@H](Br)Cc1cncc(C(C)(C)C)c1
H -0.54 1.96 3.11
H 0.02 -0.75 1.09
C 1.74 -0.22 -0.05
H -2.54 0.85 -0.54
H -3.41 0.83 1.00
C -0.04 1.32 0.48
C 0.67 2.28 -0.23
H -1.96 3.28 -0.11
H -1.14 3.74 1.39
H 0.29 3.28 -0.33
C 2.37 -1.59 -0.04
H 0.45 -3.64 -3.21
H -1.16 -3.45 -2.46
H -2.25 1.49 3.13
N 1.85 2.05 -0.83
C -1.39 1.59 1.14
H 3.45 -1.51 -0.04
C -1.29 1.31 2.65
C 2.36 0.83 -0.73
C -0.18 -3.01 -2.59
Br 2.93 -4.05 -1.41
C -2.44 0.66 0.53
H -1.01 0.28 2.84
C 0.46 -2.78 -1.25
C -1.84 3.03 0.95
H 2.07 -2.14 0.85
H -0.28 -2.04 -3.09
H 2.17 -1.83 -2.19
C 1.93 -2.37 -1.27
O -0.13 -2.90 -0.20
H -2.81 3.18 1.43
C 0.53 0.04 0.56
H -2.18 -0.39 0.66
H 3.32 0.67 -1.22

Frequencies (harmonic, cm-1): 23, 36, 42, 64, 82, 129, 131, 141, 158, 200, 234, 239, 251, 280, 310, 321, 331, 335, 373, 386, 410, 468, 491, 515, 541, 573, 595, 617, 690, 729, 752, 780, 833, 913, 934, 946, 956, 960, 962, 968, 974, 996, 1035, 1041, 1052, 1055, 1092, 1142, 1170, 1174, 1197, 1228, 1244, 1246, 1249, 1284, 1319, 1342, 1361, 1381, 1402, 1402, 1404, 1432, 1462, 1473, 1480, 1484, 1486, 1488, 1491, 1498, 1512, 1514, 1527, 1617, 1644, 1776, 3028, 3030, 3034, 3042, 3069, 3104, 3105, 3106, 3110, 3111, 3113, 3117, 3117, 3128, 3144, 3168, 3190, 3196
Zero-point energy: 749.4 kJ/mol
Entropy at 298.15 K (vibrations below 60 cm^-1 counted as 60): 560.0 J/(mol K)
Rotational constants (GHz): 0.843, 0.189, 0.172

## CC(=O)[C@](C#N)(CO)[C@]12OCCC[C@H](P(C)C)[C@@H]1SCO2, C14H22NO4PS

43
CC(=O)[C@](C#N)(CO)[C@]12OCCC[C@H](P(C)C)[C@@H]1SCO2
C -0.00 -0.38 -1.27
O -0.50 -3.43 1.00
C 0.65 -3.57 -1.98
H 2.92 0.78 -2.21
H 0.14 2.78 3.21
H -2.83 -0.93 -2.77
P -1.03 0.92 2.07
H -0.84 2.63 0.39
C 1.14 -1.18 0.89
H -3.25 1.78 1.51
C -0.33 1.67 0.50
C 0.03 1.70 3.35
H -1.88 0.52 -3.21
O 2.49 -2.49 -0.93
H 2.65 0.00 -0.66
H -0.03 -3.09 -2.67
O 1.10 0.00 -2.04
H -0.15 -3.12 1.84
H -2.26 3.06 2.22
C 0.37 -1.56 -0.30
H -0.45 1.53 4.32
H -1.50 -1.62 0.80
C 2.20 0.66 -1.40
C -0.88 -2.31 0.23
H 1.29 2.96 1.04
N 1.71 -1.00 1.88
O -0.88 -0.99 -2.20
H -0.53 1.58 -1.60
H 2.87 2.49 -0.63
C 1.18 1.99 0.56
C -0.72 0.91 -0.77
H -1.45 -2.68 -0.61
C 1.90 2.03 -0.79
S -2.50 0.55 -0.89
C -2.06 -0.24 -2.45
H 1.44 -4.10 -2.51
H -2.96 1.79 3.24
C -2.51 2.00 2.27
C 1.30 -2.55 -1.09
H 0.09 -4.27 -1.37
H 1.38 2.65 -1.52
H 1.01 1.23 3.37
H 1.70 1.27 1.19

Frequencies (harmonic, cm-1): 42, 62, 74, 90, 100, 118, 125, 139, 153, 155, 163, 171, 185, 199, 204, 221, 236, 237, 239, 256, 282, 292, 313, 332, 338, 373, 376, 397, 430, 441, 451, 466, 483, 497, 540, 546, 601, 618, 640, 678, 686, 705, 728, 771, 808, 833, 850, 851, 876, 896, 917, 929, 953, 970, 972, 980, 984, 1018, 1024, 1055, 1065, 1083, 1092, 1101, 1110, 1125, 1135, 1158, 1184, 1198, 1207, 1238, 1261, 1278, 1282, 1297, 1315, 1329, 1332, 1335, 1350, 1378, 1383, 1392, 1400, 1401, 1411, 1420, 1464, 1470, 1475, 1481, 1485, 1485, 1486, 1506, 1511, 1516, 1523, 1777, 2279, 3003, 3022, 3029, 3029, 3036, 3045, 3058, 3058, 3065, 3078, 3088, 3109, 3113, 3120, 3128, 3130, 3142, 3143, 3144, 3167, 3174, 3812
Zero-point energy: 924.0 kJ/mol
Entropy at 298.15 K (vibrations below 60 cm^-1 counted as 60): 642.5 J/(mol K)
Rotational constants (GHz): 0.373, 0.256, 0.242

## CC(=O)[C@](C#N)(CO)[C@]12OCCC[C@@H](P(C)C)[C@H]1SCO2, C14H22NO4PS

43
CC(=O)[C@](C#N)(CO)[C@]12OCCC[C@@H](P(C)C)[C@H]1SCO2
N 2.95 1.80 -2.93
O 2.31 0.58 0.17
H -2.73 -3.36 1.60
H -1.22 -1.29 -0.24
H -2.74 1.33 1.39
H -3.26 0.22 0.09
C 0.55 2.81 -0.68
C -3.20 -2.41 1.34
H 2.59 -0.69 1.79
O -1.57 0.93 -1.83
H -0.06 0.32 -3.01
O 1.13 -0.81 -1.26
C -0.78 -1.12 0.75
P -2.20 -0.99 1.96
H -4.17 -2.38 1.82
C 0.10 -2.31 1.12
H -0.39 2.05 -3.12
C -0.05 0.22 0.66
H 2.49 3.05 0.17
C 1.06 0.31 -0.43
H 1.39 -3.80 0.24
H 3.10 1.01 2.00
C 0.82 1.49 -1.44
H -3.34 -2.36 0.26
H -0.51 -3.09 1.58
C 1.70 3.66 -0.26
H 0.81 -2.01 1.90
C -3.18 0.35 1.17
O -0.61 3.14 -0.48
H 1.36 4.42 0.44
H 0.09 -3.26 -0.80
H -1.82 1.75 -1.38
C 0.83 -2.92 -0.07
C 1.79 -1.97 -0.76
C 2.34 0.35 1.57
H -4.18 0.34 1.61
H 2.61 -1.68 -0.10
H 2.22 -2.45 -1.64
C 2.04 1.64 -2.25
H -0.80 0.98 0.43
H 2.12 4.14 -1.14
S 0.72 0.79 2.21
C -0.33 1.20 -2.44

Frequencies (harmonic, cm-1): 44, 46, 56, 80, 91, 96, 127, 130, 139, 150, 160, 165, 188, 192, 205, 223, 239, 244, 261, 264, 279, 289, 299, 325, 340, 350, 364, 388, 424, 485, 503, 513, 536, 551, 561, 585, 600, 608, 659, 684, 716, 722, 754, 777, 798, 816, 829, 850, 883, 900, 904, 946, 959, 966, 970, 975, 983, 1017, 1030, 1058, 1066, 1085, 1095, 1104, 1116, 1131, 1139, 1162, 1180, 1196, 1212, 1231, 1242, 1263, 1277, 1291, 1306, 1315, 1330, 1338, 1348, 1367, 1397, 1401, 1403, 1404, 1413, 1447, 1466, 1469, 1471, 1477, 1478, 1483, 1489, 1498, 1506, 1512, 1529, 1752, 2288, 3021, 3024, 3025, 3029, 3031, 3036, 3041, 3051, 3066, 3074, 3082, 3112, 3115, 3118, 3120, 3126, 3128, 3131, 3149, 3160, 3177, 3773
Zero-point energy: 924.5 kJ/mol
Entropy at 298.15 K (vibrations below 60 cm^-1 counted as 60): 646.8 J/(mol K)
Rotational constants (GHz): 0.405, 0.239, 0.217

## CC(=O)[C@](C#N)(CO)[C@]12OCCC[C@@H](P(C)C)[C@@H]1SCO2, C14H22NO4PS

43
CC(=O)[C@](C#N)(CO)[C@]12OCCC[C@@H](P(C)C)[C@@H]1SCO2
C -0.94 -0.85 -0.55
C -0.32 0.04 -1.72
H -2.57 1.22 2.69
H -2.03 1.50 -3.62
O -2.15 -0.22 -0.29
H 3.35 -0.76 0.33
H -2.64 -1.10 1.54
H 1.52 1.71 -2.69
C -1.11 -0.32 -3.02
O 1.53 0.83 -3.06
H 0.32 -2.93 -2.10
H 0.74 0.92 0.72
C 3.36 0.01 1.09
C -2.33 0.48 -3.36
C -0.56 0.59 2.42
H -0.19 1.47 2.95
H -3.68 0.16 0.91
H 1.66 1.31 4.18
S 1.10 -2.41 0.14
H 3.34 1.27 3.66
H 1.37 -1.08 -2.45
H -1.85 1.83 1.21
C -1.93 0.95 1.85
C 2.31 1.26 3.31
N -0.58 2.58 -1.14
H -2.84 0.02 -4.20
C 1.18 -0.09 -2.05
H -0.45 -3.99 -0.89
H -2.98 0.55 -2.49
H 2.15 2.15 2.68
C 0.51 0.12 1.42
H -0.71 -1.62 1.39
O -1.26 -2.14 -1.02
P 2.07 -0.30 2.37
C -0.12 -2.98 -1.11
H 4.33 -0.01 1.59
H 3.23 0.99 0.63
H -0.68 -0.20 3.18
C -0.06 -1.11 0.69
C -2.64 -0.13 1.05
C -0.53 1.45 -1.37
O -0.71 -1.23 -3.70
H 1.78 0.05 -1.16

Frequencies (harmonic, cm-1): 36, 53, 66, 78, 81, 125, 134, 145, 149, 157, 157, 163, 171, 179, 200, 221, 226, 229, 267, 278, 286, 295, 301, 322, 337, 346, 369, 394, 426, 434, 443, 468, 493, 512, 531, 567, 583, 595, 642, 688, 690, 720, 746, 759, 806, 833, 836, 860, 877, 904, 919, 923, 962, 970, 972, 974, 988, 1018, 1023, 1056, 1074, 1080, 1098, 1104, 1108, 1119, 1147, 1167, 1183, 1190, 1215, 1230, 1242, 1271, 1281, 1302, 1306, 1315, 1328, 1336, 1347, 1379, 1385, 1388, 1395, 1403, 1417, 1422, 1465, 1472, 1472, 1476, 1480, 1482, 1486, 1491, 1497, 1523, 1532, 1790, 2276, 3007, 3020, 3024, 3036, 3042, 3050, 3051, 3067, 3077, 3089, 3102, 3104, 3106, 3110, 3114, 3128, 3136, 3137, 3141, 3172, 3186, 3813
Zero-point energy: 923.3 kJ/mol
Entropy at 298.15 K (vibrations below 60 cm^-1 counted as 60): 648.1 J/(mol K)
Rotational constants (GHz): 0.394, 0.235, 0.220